Computed effects of one substituent (gas phase, 298.15 K, ±2 kJ/mol)

Bond dissociation enthalpy:

{"substituent": "trimethylsilyl", "molecule": "CS(=O)C(=O)CCC(=O)[Si](C)(C)C", "product": "CS(=O)C(=O)[CH]CC(=O)[Si](C)(C)C + [H]", "bond_dissociation_enthalpy_kj_per_mol": 391.4}
{"substituent": "phenoxy", "molecule": "CS(=O)C(=O)CCC(=O)Oc1ccccc1", "product": "CS(=O)C(=O)[CH]CC(=O)Oc1ccccc1 + [H]", "bond_dissociation_enthalpy_kj_per_mol": 394.5}
{"substituent": "4-aminophenyl", "molecule": "CS(=O)C(=O)CCC(=O)c1ccc(N)cc1", "product": "CS(=O)C(=O)[CH]CC(=O)c1ccc(N)cc1 + [H]", "bond_dissociation_enthalpy_kj_per_mol": 389.3}
{"substituent": "chloromethyl", "molecule": "CS(=O)C(=O)CCC(=O)CCl", "product": "CS(=O)C(=O)[CH]CC(=O)CCl + [H]", "bond_dissociation_enthalpy_kj_per_mol": 389.5}
{"substituent": "propynyl", "molecule": "CC#CC(=O)CCC(=O)S(C)=O", "product": "CC#CC(=O)C[CH]C(=O)S(C)=O + [H]", "bond_dissociation_enthalpy_kj_per_mol": 392.7}
{"substituent": "H", "molecule": "CS(=O)C(=O)CCC=O", "product": "CS(=O)C(=O)[CH]CC=O + [H]", "bond_dissociation_enthalpy_kj_per_mol": 392.8}

{"substituent": "4-chlorophenyl", "molecule": "C=CCC(=O)C(=O)c1ccc(Cl)cc1", "product": "C=CC[C]=O + O=[C]c1ccc(Cl)cc1", "bond_dissociation_enthalpy_kj_per_mol": 304.7}
{"substituent": "2-hydroxyethyl", "molecule": "C=CCC(=O)C(=O)CCO", "product": "C=CC[C]=O + O=[C]CCO", "bond_dissociation_enthalpy_kj_per_mol": 309.4}
{"substituent": "dimethylphosphino", "molecule": "C=CCC(=O)C(=O)P(C)C", "product": "C=CC[C]=O + CP(C)[C]=O", "bond_dissociation_enthalpy_kj_per_mol": 280.5}
{"substituent": "H", "molecule": "C=CCC(=O)C=O", "product": "C=CC[C]=O + [CH]=O", "bond_dissociation_enthalpy_kj_per_mol": 302.4}
{"substituent": "trifluoromethyl", "molecule": "C=CCC(=O)C(=O)C(F)(F)F", "product": "C=CC[C]=O + O=[C]C(F)(F)F", "bond_dissociation_enthalpy_kj_per_mol": 305.7}
{"substituent": "tert-butyl", "molecule": "C=CCC(=O)C(=O)C(C)(C)C", "product": "C=CC[C]=O + CC(C)(C)[C]=O", "bond_dissociation_enthalpy_kj_per_mol": 297.8}
{"substituent": "methyl", "molecule": "C=CCC(=O)C(C)=O", "product": "C=CC[C]=O + C[C]=O", "bond_dissociation_enthalpy_kj_per_mol": 306.4}

Imine formation with methylamine with CN:

{"substituent": "carboxymethyl", "molecule": "C=C(C)C(O)C(=O)CCC(=O)O", "product": "C=C(C)C(O)C(CCC(=O)O)=NC + O", "reaction_enthalpy_kj_per_mol": 0.9}
{"substituent": "4-(trifluoromethyl)phenyl", "molecule": "C=C(C)C(O)C(=O)Cc1ccc(C(F)(F)F)cc1", "product": "C=C(C)C(O)C(Cc1ccc(C(F)(F)F)cc1)=NC + O", "reaction_enthalpy_kj_per_mol": -7.9}
{"substituent": "4-chlorophenyl", "molecule": "C=C(C)C(O)C(=O)Cc1ccc(Cl)cc1", "product": "C=C(C)C(O)C(Cc1ccc(Cl)cc1)=NC + O", "reaction_enthalpy_kj_per_mol": -4.8}
{"substituent": "cyclopropyl", "molecule": "C=C(C)C(O)C(=O)CC1CC1", "product": "C=C(C)C(O)C(CC1CC1)=NC + O", "reaction_enthalpy_kj_per_mol": -5.3}
{"substituent": "nitro", "molecule": "C=C(C)C(O)C(=O)C[N+](=O)[O-]", "product": "C=C(C)C(O)C(C[N+](=O)[O-])=NC + O", "reaction_enthalpy_kj_per_mol": -8.9}
{"substituent": "hydroxy", "molecule": "C=C(C)C(O)C(=O)CO", "product": "C=C(C)C(O)C(CO)=NC + O", "reaction_enthalpy_kj_per_mol": 0.5}
{"substituent": "methyl", "molecule": "C=C(C)C(O)C(=O)CC", "product": "C=C(C)C(O)C(CC)=NC + O", "reaction_enthalpy_kj_per_mol": -5.3}
{"substituent": "dihydroxyboryl", "molecule": "C=C(C)C(O)C(=O)CB(O)O", "product": "C=C(C)C(O)C(CB(O)O)=NC + O", "reaction_enthalpy_kj_per_mol": -9.7}
{"substituent": "fluoromethyl", "molecule": "C=C(C)C(O)C(=O)CCF", "product": "C=C(C)C(O)C(CCF)=NC + O", "reaction_enthalpy_kj_per_mol": -7.0}
{"substituent": "ethyl", "molecule": "C=C(C)C(O)C(=O)CCC", "product": "C=C(C)C(O)C(CCC)=NC + O", "reaction_enthalpy_kj_per_mol": -7.5}
{"substituent": "H", "molecule": "C=C(C)C(O)C(C)=O", "product": "C=C(C)C(O)C(C)=NC + O", "reaction_enthalpy_kj_per_mol": -7.8}